**Conformers of COC(=O)c1cccc(/C=C/CNC(C)=O)c1, computed (gas phase, atoms numbered as in the SMILES, hydrogens last, from a machine-learned potential, ±0.4 kJ/mol)**

conformer,shape,energy above the lowest (kJ/mol)
1,C1-O2-C3-O4 0°; O2-C3-C5-C6 0°; C8-C9-C10-C11 10°; C10-C11-C12-N13 -121°; C11-C12-N13-C14 -81°,0.0
2,C1-O2-C3-O4 0°; O2-C3-C5-C6 -1°; C8-C9-C10-C11 5°; C10-C11-C12-N13 -120°; C11-C12-N13-C14 -82°,0.0
3,C1-O2-C3-O4 0°; O2-C3-C5-C6 0°; C8-C9-C10-C11 1°; C10-C11-C12-N13 -119°; C11-C12-N13-C14 -109°,0.5
4,C1-O2-C3-O4 0°; O2-C3-C5-C6 179°; C8-C9-C10-C11 -2°; C10-C11-C12-N13 121°; C11-C12-N13-C14 84°,0.6
5,C1-O2-C3-O4 0°; O2-C3-C5-C6 -3°; C8-C9-C10-C11 169°; C10-C11-C12-N13 -121°; C11-C12-N13-C14 -96°,1.2